## Calculated vibrations (isolated molecules, harmonic)

### CC(C)[C@@H]1CO[C@@H](c2ccccc2)C1, C13H18O

Frequencies (harmonic, cm-1): 23, 40, 59, 97, 148, 176, 219, 234, 250, 274, 338, 361, 393, 410, 422, 464, 519, 568, 611, 626, 711, 740, 761, 809, 862, 868, 912, 916, 931, 937, 955, 974, 990, 992, 1001, 1006, 1017, 1048, 1060, 1096, 1098, 1132, 1153, 1172, 1176, 1193, 1199, 1209, 1234, 1262, 1273, 1310, 1316, 1325, 1347, 1351, 1362, 1373, 1386, 1406, 1416, 1423, 1483, 1491, 1494, 1500, 1512, 1518, 1530, 1530, 1633, 1653, 3002, 3003, 3023, 3027, 3030, 3040, 3056, 3082, 3099, 3104, 3111, 3114, 3123, 3162, 3181, 3191, 3202, 3209
Zero-point energy: 177.3 kcal/mol
Entropy at 298.15 K (vibrations below 60 cm^-1 counted as 60): 476.8 J/(mol K)
Rotational constants (GHz): 1.282, 0.387, 0.370

### C[C@@H]1C[C@H](Br)CO1, C5H9BrO

Frequencies (harmonic, cm-1): 44, 110, 193, 246, 284, 341, 440, 475, 622, 782, 835, 906, 924, 962, 990, 1049, 1097, 1141, 1145, 1163, 1209, 1229, 1271, 1291, 1344, 1359, 1390, 1402, 1426, 1492, 1493, 1505, 1533, 2999, 3039, 3043, 3060, 3099, 3118, 3124, 3132, 3137
Zero-point energy: 85.0 kcal/mol
Entropy at 298.15 K (vibrations below 60 cm^-1 counted as 60): 368.4 J/(mol K)
Rotational constants (GHz): 5.146, 0.818, 0.745

### C[C@@H]1C[C@@H](C(F)(F)F)CO1, C6H9F3O

Frequencies (harmonic, cm-1): 47, 77, 158, 206, 230, 255, 300, 339, 422, 477, 523, 569, 605, 669, 703, 814, 857, 907, 928, 972, 1034, 1068, 1094, 1099, 1154, 1165, 1186, 1211, 1235, 1262, 1294, 1309, 1318, 1366, 1391, 1402, 1433, 1434, 1492, 1498, 1508, 1525, 2990, 3025, 3047, 3073, 3107, 3127, 3131, 3137, 3138
Zero-point energy: 94.8 kcal/mol
Entropy at 298.15 K (vibrations below 60 cm^-1 counted as 60): 398.3 J/(mol K)
Rotational constants (GHz): 2.732, 0.850, 0.764

### C[C@@H]1C[C@@H](C2CC2)CO1, C8H14O

Frequencies (harmonic, cm-1): 29, 83, 131, 161, 254, 289, 324, 390, 436, 447, 573, 694, 786, 820, 831, 874, 890, 917, 923, 946, 991, 1020, 1042, 1050, 1074, 1089, 1130, 1136, 1140, 1154, 1203, 1207, 1222, 1224, 1274, 1285, 1308, 1334, 1347, 1388, 1394, 1418, 1449, 1474, 1490, 1500, 1503, 1519, 1526, 2979, 3024, 3028, 3036, 3052, 3106, 3110, 3114, 3128, 3141, 3143, 3148, 3228, 3241
Zero-point energy: 130.3 kcal/mol
Entropy at 298.15 K (vibrations below 60 cm^-1 counted as 60): 391.5 J/(mol K)
Rotational constants (GHz): 3.715, 0.945, 0.840

### C[C@@H]1C[C@@H](O)CO1, C5H10O2

Frequencies (harmonic, cm-1): 56, 146, 232, 285, 314, 400, 434, 480, 620, 737, 846, 873, 892, 923, 997, 1007, 1051, 1082, 1144, 1163, 1172, 1215, 1238, 1268, 1288, 1347, 1361, 1387, 1400, 1427, 1431, 1476, 1493, 1507, 1518, 2996, 3044, 3045, 3046, 3059, 3112, 3113, 3124, 3132, 3841
Zero-point energy: 93.9 kcal/mol
Entropy at 298.15 K (vibrations below 60 cm^-1 counted as 60): 349.6 J/(mol K)
Rotational constants (GHz): 5.023, 2.074, 1.718

### C[C@@H]1C[C@H](O)CO1, C5H10O2

Frequencies (harmonic, cm-1): 50, 196, 246, 326, 387, 399, 441, 468, 652, 774, 828, 864, 894, 911, 973, 1017, 1057, 1075, 1111, 1151, 1158, 1219, 1240, 1273, 1313, 1324, 1350, 1381, 1395, 1426, 1437, 1490, 1494, 1504, 1510, 2997, 2998, 3042, 3070, 3116, 3120, 3126, 3132, 3136, 3800
Zero-point energy: 94.2 kcal/mol
Entropy at 298.15 K (vibrations below 60 cm^-1 counted as 60): 344.0 J/(mol K)
Rotational constants (GHz): 4.353, 2.246, 1.976